Calculated tautomers (gas phase, 298.15 K, ±0.3 to 0.9 kcal/mol)

tautomer A: tautomer B | ΔH (A to B) (kcal/mol) | ΔG (A to B) (kcal/mol)
NCc1ncc[nH]c1=O: NCc1nccnc1O | -1.4 | -0.2
NCc1nn[nH]n1: NCc1nnn[nH]1 | -0.9 | -0.6
NCc1nsc(Cl)c1C(O)=NC1CCc2cnncc2S1: NCc1nsc(Cl)c1C(=O)NC1CCc2cnncc2S1 | -13.2 | -13.1
NCC1ON=CC1=O: NCc1oncc1O | -6.4 | -6.1
NCn1c(S(N)(=O)=O)n[nH]c1=O: NCn1c(O)nnc1S(N)(=O)=O | 11.4 | 11.6
N=Nc1cc(C(=O)O)cc2c1NN(CN)N2: NCn1nc2cc(C(=O)O)cc(NN)c2n1 | -35.4 | -35.7
N=NC1=CC(C(=O)O)C=C2NN(CN)N=C12: NCn1nc2cc(C(=O)O)cc(NN)c2n1 | -52.9 | -52.8
N=Nc1cc(=C(O)O)cc2c1=NN(CN)N2: NCn1nc2cc(C(=O)O)cc(NN)c2n1 | -62.9 | -62.5
NCn1nc2c(=NN)cc(C(=O)O)cc-2[nH]1: NCn1nc2cc(C(=O)O)cc(NN)c2n1 | -34.5 | -34.8